Bonds broken and formed, computed (isolated molecules, 298.15 K, bond dissociation enthalpies in kcal/mol, machine-learned potential, ±0.6 kcal/mol)

C=Cc1ccc2nc(CN)[nH]c2c1 + [H][H] -> C=C + NCc1nc2ccccc2[nH]1; broken C-C in C=Cc1ccc2nc(CN)[nH]c2c1 116.3, H-H in [H][H] 104.1; formed C-H in C=C 110.5, C-H in NCc1nc2ccccc2[nH]1 113.1; ΔH 220.4 - 223.6 = -3.2 kcal/mol